Calculated reaction enthalpies from bond strengths (isolated molecules, 298.15 K, bond dissociation enthalpies in kJ/mol, from a machine-learned potential, ±2 kJ/mol)

SC1CCN(S)C1 + CCl (chloromethane) → CSC1CCN(S)C1 + Cl (hydrogen chloride): ΔH -26.9 kJ/mol
  broken: S-H in SC1CCN(S)C1 366.0, C-Cl in CCl (chloromethane) 349.7
  formed: S-C in CSC1CCN(S)C1 311.5, H-Cl in Cl (hydrogen chloride) 431.1

SC1CCNC1 + Cl (hydrogen chloride) → SC1CCN(Cl)C1 + [H][H] (hydrogen): ΔH 149.8 kJ/mol
  broken: N-H in SC1CCNC1 384.6, Cl-H in Cl (hydrogen chloride) 431.1
  formed: N-Cl in SC1CCN(Cl)C1 230.5, H-H in [H][H] (hydrogen) 435.4

C#CC(N)C(=O)NC + N (ammonia) → CNC(N)=O + C#CCN (aminomethylacetylene): ΔH -7.0 kJ/mol
  broken: C-C in C#CC(N)C(=O)NC 290.4, N-H in N (ammonia) 448.6
  formed: C-N in CNC(N)=O 403.7, C-H in C#CCN (aminomethylacetylene) 342.3